## Calculated reaction enthalpies from bond strengths (isolated molecules, 298.15 K, bond dissociation enthalpies in kcal/mol, machine-learned potential, ±0.5 kcal/mol)

C#CC1CCCC1NC(C)=O + O (water) -> CO (methanol) + C#CC1CCCC1NC=O: ΔH 21.0 kcal/mol
  broken: C-C in C#CC1CCCC1NC(C)=O 88.5, O-H in O (water) 118.6
  formed: C-O in CO (methanol) 91.8, C-H in C#CC1CCCC1NC=O 94.3

N#CN(CO)C(=O)O + C (methane) -> CC#N (acetonitrile) + O=C(O)NCO: ΔH -14.6 kcal/mol
  broken: C-N in N#CN(CO)C(=O)O 113.0, C-H in C (methane) 104.7
  formed: C-C in CC#N (acetonitrile) 122.3, N-H in O=C(O)NCO 110.0

CC(C)(C)CC(=O)C=CCCl + S (hydrogen sulfide) -> CC(C)(C)CC(=O)S + C=CCCl: ΔH 1.0 kcal/mol
  broken: C-C in CC(C)(C)CC(=O)C=CCCl 95.4, S-H in S (hydrogen sulfide) 90.9
  formed: C-S in CC(C)(C)CC(=O)S 73.7, C-H in C=CCCl 111.6